Tautomeric equilibria, calculated (isolated molecules, 298.15 K, ±0.02 eV):

| tautomer A | tautomer B | ΔH (A to B) (eV) | ΔG (A to B) (eV) |
| --- | --- | --- | --- |
| CC(=O)OCC(O)CN=C(C)O | CC(=O)NCC(O)COC(C)=O | -0.492 | -0.555 |
| C=C(O)NCC(O)COC(C)=O | CC(=O)NCC(O)COC(C)=O | -1.184 | -1.204 |
| C=C(O)NCC(O)COC(=C)O | CC(=O)NCC(O)COC(C)=O | -2.366 | -2.450 |
| C=C(O)OCC(O)CNC(C)=O | CC(=O)NCC(O)COC(C)=O | -1.095 | -1.156 |